Reaction enthalpies from bond strengths, computed (isolated molecules, 298.15 K, bond dissociation enthalpies in kJ/mol, ±3 kJ/mol):

C=Cc1ccc2ccc(C=O)nc2c1 + ClCl → Cl + C=Cc1ccc2ccc(C=O)nc2c1Cl: ΔH -110 kJ/mol
  broken: H-C in C=Cc1ccc2ccc(C=O)nc2c1 483, Cl-Cl in ClCl 242
  formed: H-Cl in Cl 431, C-Cl in C=Cc1ccc2ccc(C=O)nc2c1Cl 404